Conformers (calculated, gas phase, atoms numbered as in the SMILES, hydrogens last, ±0.4 kJ/mol):

C#CCCOCOCCC(C)=O

conformer	shape	energy above the lowest (kJ/mol)
1	C2-C3-C4-O5 -176°; C3-C4-O5-C6 -178°; C4-O5-C6-O7 67°; O5-C6-O7-C8 66°; C6-O7-C8-C9 -170°	0.00
2	C2-C3-C4-O5 -72°; C3-C4-O5-C6 176°; C4-O5-C6-O7 -72°; O5-C6-O7-C8 -85°; C6-O7-C8-C9 64°	1.16
3	C2-C3-C4-O5 -179°; C3-C4-O5-C6 -175°; C4-O5-C6-O7 -64°; O5-C6-O7-C8 -66°; C6-O7-C8-C9 -177°	4.31
4	C2-C3-C4-O5 67°; C3-C4-O5-C6 -151°; C4-O5-C6-O7 68°; O5-C6-O7-C8 67°; C6-O7-C8-C9 -167°	5.01
5	C2-C3-C4-O5 65°; C3-C4-O5-C6 174°; C4-O5-C6-O7 66°; O5-C6-O7-C8 74°; C6-O7-C8-C9 -90°	5.92

CN(C)[C@H]1C[C@]2(C(F)(F)F)OCCC[C@@]2(NN)[C@@H]1CCO

conformer	shape	energy above the lowest (kJ/mol)
1	C1-N2-C4-C5 72°; C5-C6-C7-F8 -71°; C14-C15-N16-N17 42°; C15-N16-N17-H38 146°; C15-C18-C19-C20 -162°; C5 on C6 equatorial; C7 on C6 axial; N16 on C15 axial; C18 on C15 equatorial; hydrogen bond N16-H···O11 2.08 Å; hydrogen bond O21-H···N2 1.97 Å	0.00
2	C1-N2-C4-C5 67°; C5-C6-C7-F8 176°; C14-C15-N16-N17 -162°; C15-N16-N17-H38 90°; C15-C18-C19-C20 168°; hydrogen bond O21-H···N2 1.83 Å	0.80
3	C1-N2-C4-C5 -82°; C5-C6-C7-F8 49°; C14-C15-N16-N17 48°; C15-N16-N17-H38 148°; C15-C18-C19-C20 60°; C5 on C6 equatorial; C7 on C6 axial; N16 on C15 axial; C18 on C15 equatorial; hydrogen bond N16-H···O11 2.11 Å	8.81
4	C1-N2-C4-C5 65°; C5-C6-C7-F8 169°; C14-C15-N16-N17 47°; C15-N16-N17-H38 144°; C15-C18-C19-C20 164°; C5 on C6 equatorial; C7 on C6 axial; N16 on C15 axial; C18 on C15 equatorial; hydrogen bond N16-H···O11 2.12 Å	9.10
5	C1-N2-C4-C5 -60°; C5-C6-C7-F8 -67°; C14-C15-N16-N17 48°; C15-N16-N17-H38 106°; C15-C18-C19-C20 75°; C5 on C6 equatorial; C7 on C6 axial; N16 on C15 axial; C18 on C15 equatorial; hydrogen bond N16-H···O11 2.12 Å	10.30

O=C(O)C/C=C/c1ccc(F)cc1

conformer	shape	energy above the lowest (kJ/mol)
1	O1-C2-O3-H14 0°; O1-C2-C4-C5 -13°; C2-C4-C5-C6 -129°; C5-C6-C7-C8 166°	0.00
2	O1-C2-O3-H14 1°; O1-C2-C4-C5 -121°; C2-C4-C5-C6 116°; C5-C6-C7-C8 -163°	1.80
3	O1-C2-O3-H14 1°; O1-C2-C4-C5 27°; C2-C4-C5-C6 0°; C5-C6-C7-C8 -20°	7.79